Molecules relaxed and distorted, computed positions (nm). Atoms in the order of the SMILES, hydrogens last

N#CCC[C@@H](C=O)CN

Relaxed:
atom  x (nm)   y (nm)   z (nm)
N1    -0.3365  0.0632   -0.0620
C2    -0.2360  0.0299   -0.1086
C3    -0.1067  -0.0136  -0.1614
C4    -0.0291  -0.0979  -0.0603
C5    -0.0100  -0.0272  0.0745
C6    0.0695   -0.1190  0.1638
O7    0.1758   -0.0908  0.2137
C8    0.0541   0.1105   0.0636
N9    0.1761   0.1046   -0.0168
H10   -0.0488  0.0745   -0.1885
H11   -0.1241  -0.0706  -0.2526
H12   0.0684   -0.1193  -0.1039
H13   -0.0809  -0.1926  -0.0443
H14   -0.1085  -0.0165  0.1214
H15   0.0247   -0.2187  0.1808
H16   0.0704   0.1486   0.1649
H17   -0.0159  0.1784   0.0149
H18   0.2094   0.1982   -0.0356
H19   0.2483   0.0583   0.0368

830.7 kJ/mol higher:
atom  x (nm)   y (nm)   z (nm)
N1    -0.3285  0.0669   -0.0687
C2    -0.2467  0.0299   -0.1191
C3    -0.1196  -0.0230  -0.1526
C4    -0.0235  -0.0945  -0.0585
C5    0.0014   -0.0313  0.0875
C6    0.0529   -0.1129  0.1604
O7    0.1862   -0.0909  0.2238
C8    0.0425   0.1113   0.0667
N9    0.1763   0.1148   -0.0130
H10   -0.0443  0.0804   -0.1933
H11   -0.1196  -0.0674  -0.2429
H12   0.0698   -0.1196  -0.1158
H13   -0.0759  -0.1863  -0.0426
H14   -0.0876  -0.0163  0.1293
H15   0.0267   -0.2162  0.1746
H16   0.0726   0.1301   0.1615
H17   -0.0041  0.1819   0.0003
H18   0.2029   0.1928   -0.0345
H19   0.2480   0.0514   0.0457

OB(O)COCOc1ccccc1

Relaxed:
atom  x (nm)   y (nm)   z (nm)
O1    0.2458   0.1373   -0.2740
B2    0.1394   0.0766   -0.2147
O3    0.0502   0.1510   -0.1448
C4    0.1253   -0.0797  -0.2348
O5    0.0076   -0.1338  -0.1720
C6    0.0330   -0.2061  -0.0566
O7    0.0760   -0.1259  0.0513
C8    -0.0171  -0.0443  0.1097
C9    0.0269   0.0265   0.2214
C10   -0.0595  0.1124   0.2873
C11   -0.1905  0.1288   0.2427
C12   -0.2335  0.0585   0.1313
C13   -0.1476  -0.0282  0.0636
H14   0.2464   0.2319   -0.2577
H15   -0.0192  0.0977   -0.1047
H16   0.1177   -0.1028  -0.3412
H17   0.2146   -0.1311  -0.1980
H18   0.1144   -0.2770  -0.0715
H19   -0.0593  -0.2579  -0.0308
H20   0.1288   0.0126   0.2547
H21   -0.0245  0.1667   0.3739
H22   -0.2576  0.1962   0.2939
H23   -0.3346  0.0708   0.0950
H24   -0.1826  -0.0804  -0.0242

491.4 kJ/mol higher:
atom  x (nm)   y (nm)   z (nm)
O1    0.2397   0.1427   -0.2772
B2    0.1387   0.0773   -0.2092
O3    0.0602   0.1459   -0.1441
C4    0.1175   -0.0780  -0.2256
O5    0.0062   -0.1295  -0.1841
C6    0.0300   -0.2056  -0.0430
O7    0.0864   -0.1241  0.0535
C8    -0.0126  -0.0483  0.1005
C9    0.0257   0.0241   0.2300
C10   -0.0587  0.1154   0.2882
C11   -0.1964  0.1162   0.2564
C12   -0.2230  0.0521   0.1458
C13   -0.1524  -0.0284  0.0673
H14   0.2493   0.2396   -0.2536
H15   -0.0175  0.0934   -0.1042
H16   0.1129   -0.1012  -0.3349
H17   0.2230   -0.1198  -0.2042
H18   0.1246   -0.2874  -0.0655
H19   -0.0662  -0.2603  -0.0442
H20   0.1306   0.0053   0.2453
H21   -0.0241  0.1696   0.3640
H22   -0.2565  0.1912   0.2893
H23   -0.3349  0.0639   0.0799
H24   -0.1705  -0.0763  -0.0295

CC(=O)c1ccc(Br)cc1

Relaxed:
atom  x (nm)   y (nm)   z (nm)
C1    0.2029   -0.1830  -0.0363
C2    0.0972   -0.1084  -0.1135
O3    0.0850   -0.1233  -0.2334
C4    0.0071   -0.0148  -0.0395
C5    0.0170   0.0047   0.0982
C6    -0.0686  0.0927   0.1637
C7    -0.1640  0.1610   0.0897
Br8   -0.2807  0.2805   0.1772
C9    -0.1757  0.1431   -0.0478
C10   -0.0899  0.0550   -0.1116
H11   0.1574   -0.2451  0.0409
H12   0.2587   -0.2455  -0.1052
H13   0.2706   -0.1132  0.0130
H14   0.0914   -0.0482  0.1560
H15   -0.0612  0.1080   0.2703
H16   -0.2508  0.1975   -0.1032
H17   -0.0964  0.0389   -0.2182

1080.1 kJ/mol higher:
atom  x (nm)   y (nm)   z (nm)
C1    0.2092   -0.1866  -0.0410
C2    0.1001   -0.1135  -0.1201
O3    0.0702   -0.1098  -0.2242
C4    -0.0096  -0.0201  -0.0250
C5    0.0105   0.0120   0.0845
C6    -0.0748  0.0897   0.1764
C7    -0.1579  0.1644   0.0874
Br8   -0.2919  0.2860   0.1690
C9    -0.1817  0.1536   -0.0416
C10   -0.0600  0.0632   -0.1279
H11   0.1515   -0.2398  0.0499
H12   0.2662   -0.2473  -0.1049
H13   0.2662   -0.1256  0.0265
H14   0.0930   -0.0634  0.1642
H15   -0.0639  0.1123   0.2515
H16   -0.2509  0.1937   -0.1058
H17   -0.1085  0.0319   -0.2045

CP(C)CNC(=O)Cc1ccc(N)cc1

63.3 kJ/mol higher:
atom  x (nm)   y (nm)   z (nm)
C1    -0.1468  -0.2919  0.1211
P2    -0.2572  -0.2366  -0.0178
C3    -0.2858  -0.0605  0.0381
C4    -0.1322  -0.2048  -0.1514
N5    -0.0156  -0.1311  -0.1120
C6    0.1025   -0.1870  -0.0765
O7    0.1199   -0.3108  -0.0813
C8    0.2132   -0.0918  -0.0331
C9    0.1740   0.0432   -0.0118
C10   0.1801   0.1459   -0.1122
C11   0.1329   0.2789   -0.0858
C12   0.0828   0.3122   0.0342
N13   0.0350   0.4397   0.0554
C14   0.0746   0.2189   0.1337
C15   0.1171   0.0892   0.1139
H16   -0.2101  -0.3037  0.2083
H17   -0.1051  -0.3855  0.0913
H18   -0.0687  -0.2140  0.1404
H19   -0.3391  -0.0062  -0.0435
H20   -0.3512  -0.0621  0.1212
H21   -0.1879  -0.0114  0.0584
H22   -0.0905  -0.3021  -0.1833
H23   -0.1797  -0.1599  -0.2365
H24   -0.0253  -0.0291  -0.1011
H25   0.2891   -0.0955  -0.1118
H26   0.2590   -0.1361  0.0552
H27   0.2188   0.1162   -0.2042
H28   0.1404   0.3471   -0.1690
H29   0.0296   0.4721   0.1488
H30   0.0707   0.5128   -0.0072
H31   0.0328   0.2467   0.2307
H32   0.1149   0.0191   0.1956

Relaxed:
atom  x (nm)   y (nm)   z (nm)
C1    -0.1474  -0.2898  0.1196
P2    -0.2569  -0.2360  -0.0174
C3    -0.2850  -0.0620  0.0347
C4    -0.1302  -0.2085  -0.1503
N5    -0.0145  -0.1303  -0.1134
C6    0.1031   -0.1882  -0.0791
O7    0.1220   -0.3087  -0.0837
C8    0.2141   -0.0931  -0.0353
C9    0.1726   0.0489   -0.0101
C10   0.1787   0.1454   -0.1107
C11   0.1339   0.2751   -0.0895
C12   0.0814   0.3125   0.0343
N13   0.0303   0.4407   0.0542
C14   0.0752   0.2168   0.1358
C15   0.1202   0.0875   0.1134
H16   -0.2076  -0.3034  0.2093
H17   -0.1007  -0.3848  0.0941
H18   -0.0690  -0.2167  0.1400
H19   -0.3369  -0.0073  -0.0440
H20   -0.3487  -0.0614  0.1231
H21   -0.1920  -0.0103  0.0594
H22   -0.0944  -0.3061  -0.1827
H23   -0.1806  -0.1613  -0.2347
H24   -0.0234  -0.0311  -0.1005
H25   0.2905   -0.0979  -0.1131
H26   0.2578   -0.1377  0.0540
H27   0.2190   0.1185   -0.2075
H28   0.1395   0.3479   -0.1695
H29   0.0299   0.4710   0.1502
H30   0.0692   0.5110   -0.0064
H31   0.0350   0.2442   0.2326
H32   0.1149   0.0149   0.1937

CSCOC(=O)CC(F)F

585.2 kJ/mol higher:
atom  x (nm)   y (nm)   z (nm)
C1    -0.0882  -0.0974  0.2598
S2    -0.2461  -0.0062  0.1683
C3    -0.2054  -0.0473  0.0145
O4    -0.1022  0.0503   -0.0619
C5    0.0231   0.0144   -0.0378
O6    0.0802   -0.0742  -0.0058
C7    0.0752   0.1120   -0.1196
C8    0.2131   0.0729   -0.1753
F9    0.2772   0.1762   -0.2282
F10   0.1906   -0.0204  -0.2871
H11   0.0046   -0.0452  0.2209
H12   -0.1443  -0.0793  0.3582
H13   -0.0739  -0.2089  0.2246
H14   -0.3014  -0.0760  -0.0259
H15   -0.1524  -0.1604  0.0118
H16   0.0345   0.1679   -0.2018
H17   0.0905   0.1918   -0.0751
H18   0.2812   -0.0019  -0.0986

Relaxed:
atom  x (nm)   y (nm)   z (nm)
C1    -0.0943  -0.0868  0.2710
S2    -0.2349  -0.0159  0.1830
C3    -0.1993  -0.0608  0.0140
O4    -0.1169  0.0338   -0.0568
C5    0.0150   0.0117   -0.0534
O6    0.0678   -0.0810  0.0026
C7    0.0898   0.1202   -0.1263
C8    0.2189   0.0681   -0.1836
F9    0.2903   0.1716   -0.2347
F10   0.1919   -0.0166  -0.2862
H11   -0.0021  -0.0340  0.2488
H12   -0.1176  -0.0767  0.3768
H13   -0.0832  -0.1920  0.2465
H14   -0.2939  -0.0596  -0.0393
H15   -0.1535  -0.1592  0.0093
H16   0.0290   0.1627   -0.2058
H17   0.1123   0.1993   -0.0547
H18   0.2806   0.0151   -0.1114

COCOC(=S)CCC(C)=O

Relaxed:
atom  x (nm)   y (nm)   z (nm)
C1    0.1994   -0.1378  -0.1544
O2    0.1346   -0.0414  -0.2370
C3    -0.0014  -0.0432  -0.2254
O4    -0.0363  0.0209   -0.0999
C5    -0.1648  0.0300   -0.0679
S6    -0.2894  -0.0230  -0.1589
C7    -0.1799  0.0949   0.0670
C8    -0.1209  0.0079   0.1789
C9    0.0296   -0.0074  0.1745
C10   0.1126   0.1184   0.1716
O11   0.0812   -0.1171  0.1752
H12   0.1640   -0.2382  -0.1787
H13   0.3054   -0.1305  -0.1761
H14   0.1819   -0.1181  -0.0488
H15   -0.0434  -0.1440  -0.2230
H16   -0.0448  0.0149   -0.3062
H17   -0.1300  0.1919   0.0645
H18   -0.2857  0.1112   0.0851
H19   -0.1460  0.0545   0.2746
H20   -0.1651  -0.0916  0.1770
H21   0.2145   0.0949   0.2007
H22   0.0713   0.1950   0.2371
H23   0.1130   0.1578   0.0699

601.0 kJ/mol higher:
atom  x (nm)   y (nm)   z (nm)
C1    0.2001   -0.1482  -0.1592
O2    0.1448   -0.0585  -0.2295
C3    0.0068   -0.0339  -0.2324
O4    -0.0229  0.0155   -0.1128
C5    -0.1804  0.0387   -0.0667
S6    -0.2855  -0.0161  -0.1611
C7    -0.1859  0.1031   0.0709
C8    -0.1065  0.0112   0.1647
C9    0.0494   -0.0193  0.1699
C10   0.1070   0.1223   0.1766
O11   0.0905   -0.1344  0.1775
H12   0.1560   -0.2373  -0.1568
H13   0.3091   -0.1399  -0.1827
H14   0.1929   -0.1071  -0.0460
H15   -0.0380  -0.1339  -0.2228
H16   -0.0220  0.0100   -0.3085
H17   -0.1372  0.2033   0.0626
H18   -0.2963  0.1037   0.0804
H19   -0.1500  0.0706   0.2785
H20   -0.1580  -0.0973  0.1925
H21   0.2081   0.1032   0.2015
H22   0.0672   0.1914   0.2524
H23   0.1000   0.1503   0.0516